# Calculated bond lengths and angles (gas phase, atoms numbered as in the SMILES, hydrogens last)

## C#Cc1cnc(SCc2c(C)ncnc2O[C@@H](O)Br)c(Cl)n1

bond: length (Å)
C1#C2: 1.206
C2-C3: 1.429
C3:C4: 1.389
C4:N5: 1.336
N5:C6: 1.326
C6-S7: 1.747
S7-C8: 1.817
C8-C9: 1.496
C9:C10: 1.393
C10-C11: 1.496
C10:N12: 1.345
N12:C13: 1.322
C13:N14: 1.336
N14:C15: 1.325
C15-O16: 1.349
O16-C17: 1.410
C17-O18: 1.347
C17-Br19: 1.988
C6:C20: 1.415
C20-Cl21: 1.722
C20:N22: 1.305
N22:C3: 1.349
C15:C9: 1.396
C1-H23: 1.062
C4-H24: 1.081
C8-H25: 1.086
C8-H26: 1.086
C11-H27: 1.091
C11-H28: 1.090
C11-H29: 1.085
C13-H30: 1.081
C17-H31: 1.080
O18-H32: 0.974

angle: value (degrees)
C1-C2-C3: 178.1
C2-C3-C4: 121.0
C2-C3-N22: 118.3
C4-C3-N22: 120.7
C3-C4-N5: 122.1
C4-N5-C6: 117.5
N5-C6-S7: 120.6
N5-C6-C20: 119.8
S7-C6-C20: 119.6
C6-S7-C8: 99.4
S7-C8-C9: 107.5
C8-C9-C10: 123.0
C8-C9-C15: 121.2
C10-C9-C15: 115.7

## CC(C)(CCN)[N+](=O)[O-]

bond: length (Å)
C1-C2: 1.526
C2-C3: 1.515
C2-C4: 1.527
C4-C5: 1.521
C5-N6: 1.458
C2-N7: 1.531
N7=O8: 1.224
N7-O9: 1.217
C1-H10: 1.089
C1-H11: 1.088
C1-H12: 1.089
C3-H13: 1.090
C3-H14: 1.086
C3-H15: 1.087
C4-H16: 1.092
C4-H17: 1.089
C5-H18: 1.091
C5-H19: 1.096
N6-H20: 1.010
N6-H21: 1.012

angle: value (degrees)
C1-C2-C3: 111.4
C1-C2-C4: 110.0
C1-C2-N7: 104.0
C3-C2-C4: 113.1
C3-C2-N7: 108.7
C4-C2-N7: 109.2
C2-C4-C5: 115.6
C4-C5-N6: 110.8
C2-N7-O8: 117.3
C2-N7-O9: 118.0
O8-N7-O9: 124.5

## OCNc1sncc1/C=N/O

bond: length (Å)
O1-C2: 1.410
C2-N3: 1.436
N3-C4: 1.358
C4:S5: 1.724
S5:N6: 1.661
N6:C7: 1.312
C7:C8: 1.419
C8-C9: 1.444
C9=N10: 1.282
N10-O11: 1.401
C8:C4: 1.388
O1-H12: 0.961
C2-H13: 1.085
C2-H14: 1.093
N3-H15: 1.012
C7-H16: 1.082
C9-H17: 1.087
O11-H18: 0.959

angle: value (degrees)
O1-C2-N3: 114.5
C2-N3-C4: 120.5
N3-C4-S5: 124.5
N3-C4-C8: 127.4
S5-C4-C8: 108.1
C4-S5-N6: 95.6
S5-N6-C7: 108.6
N6-C7-C8: 118.0
C7-C8-C9: 124.6
C7-C8-C4: 109.7
C9-C8-C4: 125.7
C8-C9-N10: 121.0
C9-N10-O11: 110.3

## OCNc1sncc1/C=N\O

bond: length (Å)
O1-C2: 1.411
C2-N3: 1.438
N3-C4: 1.363
C4:S5: 1.728
S5:N6: 1.658
N6:C7: 1.310
C7:C8: 1.424
C8-C9: 1.457
C9=N10: 1.281
N10-O11: 1.410
C8:C4: 1.390
O1-H12: 0.961
C2-H13: 1.093
C2-H14: 1.085
N3-H15: 1.012
C7-H16: 1.083
C9-H17: 1.084
O11-H18: 0.960

angle: value (degrees)
O1-C2-N3: 114.7
C2-N3-C4: 119.6
N3-C4-S5: 122.4
N3-C4-C8: 129.5
S5-C4-C8: 107.9
C4-S5-N6: 95.9
S5-N6-C7: 108.2
N6-C7-C8: 118.5
C7-C8-C9: 120.2
C7-C8-C4: 109.3
C9-C8-C4: 130.3
C8-C9-N10: 131.8
C9-N10-O11: 112.2